## Acidities of CSC1CCC(Cl)CC1S (calculated, gas phase, 298.15 K, from a machine-learned potential, ±2 kJ/mol)

ion formed	atom	deprotonation enthalpy (kJ/mol)
CSC1CCC(Cl)CC1[S-]	S	1427.2